Relaxed molecules, calculated positions (Å). Atoms in the order of the SMILES, hydrogens last

O=NCCc1ccc(F)cc1:

Bonds of each atom but hydrogen, with their lengths:
O1: N2 1.21
N2: O1 1.21, C3 1.49
C3: N2 1.49, C4 1.52, H12 1.10, H13 1.09
C4: C3 1.52, C5 1.50, H14 1.08, H15 1.09
C5: C4 1.50, C6 1.39, C11 1.40
C6: C5 1.39, C7 1.39, H16 1.08
C7: C6 1.39, C8 1.39, H17 1.08
C8: C7 1.39, F9 1.34, C10 1.38
F9: C8 1.34
C10: C8 1.38, C11 1.39, H18 1.07
C11: C5 1.40, C10 1.39, H19 1.08

Double bond: O1=N2
Aromatic bonds: C5:C6, C5:C11, C6:C7, C7:C8, C8:C10, C10:C11

| atom | x (Å) | y (Å) | z (Å) |
| --- | --- | --- | --- |
| O1 | -3.35 | 2.36 | -0.23 |
| N2 | -2.33 | 2.80 | -0.72 |
| C3 | -1.16 | 1.89 | -0.59 |
| C4 | -1.42 | 0.57 | 0.12 |
| C5 | -0.17 | -0.26 | 0.17 |
| C6 | 0.15 | -1.14 | -0.86 |
| C7 | 1.31 | -1.90 | -0.83 |
| C8 | 2.17 | -1.75 | 0.25 |
| F9 | 3.29 | -2.49 | 0.29 |
| C10 | 1.90 | -0.88 | 1.29 |
| C11 | 0.72 | -0.14 | 1.24 |
| H12 | -0.81 | 1.75 | -1.62 |
| H13 | -0.40 | 2.49 | -0.09 |
| H14 | -1.79 | 0.77 | 1.12 |
| H15 | -2.21 | 0.03 | -0.40 |
| H16 | -0.54 | -1.25 | -1.69 |
| H17 | 1.56 | -2.60 | -1.62 |
| H18 | 2.59 | -0.80 | 2.11 |
| H19 | 0.49 | 0.54 | 2.05 |

NCC(=O)[C@H]1CO1:

Bonds of each atom but hydrogen, with their lengths:
N1: C2 1.44, H8 1.02, H9 1.02
C2: N1 1.44, C3 1.53, H10 1.09, H11 1.09
C3: C2 1.53, O4 1.21, C5 1.49
O4: C3 1.21
C5: C3 1.49, C6 1.47, O7 1.43, H12 1.08
C6: C5 1.47, O7 1.42, H13 1.09, H14 1.08
O7: C5 1.43, C6 1.42

Double bond: C3=O4

| atom | x (Å) | y (Å) | z (Å) |
| --- | --- | --- | --- |
| N1 | 0.27 | 1.64 | 1.84 |
| C2 | 0.55 | 0.83 | 0.68 |
| C3 | -0.26 | -0.46 | 0.58 |
| O4 | -0.99 | -0.83 | 1.47 |
| C5 | -0.12 | -1.28 | -0.66 |
| C6 | -0.38 | -0.67 | -1.97 |
| O7 | 0.95 | -0.92 | -1.54 |
| H8 | -0.71 | 1.91 | 1.84 |
| H9 | 0.38 | 1.08 | 2.68 |
| H10 | 1.60 | 0.54 | 0.67 |
| H11 | 0.40 | 1.41 | -0.23 |
| H12 | -0.30 | -2.34 | -0.54 |
| H13 | -0.65 | 0.38 | -2.03 |
| H14 | -0.74 | -1.30 | -2.77 |

O=C/N=C/C=C/c1ccc(Cl)cc1:

Bonds of each atom but hydrogen, with their lengths:
O1: C2 1.20
C2: O1 1.20, N3 1.41, H14 1.10
N3: C2 1.41, C4 1.29
C4: N3 1.29, C5 1.44, H15 1.09
C5: C4 1.44, C6 1.34, H16 1.08
C6: C5 1.34, C7 1.46, H17 1.09
C7: C6 1.46, C8 1.40, C13 1.40
C8: C7 1.40, C9 1.39, H18 1.07
C9: C8 1.39, C10 1.39, H19 1.08
C10: C9 1.39, Cl11 1.73, C12 1.38
Cl11: C10 1.73
C12: C10 1.38, C13 1.39, H20 1.07
C13: C7 1.40, C12 1.39, H21 1.08

Double bonds: O1=C2, N3=C4, C5=C6
Aromatic bonds: C7:C8, C7:C13, C8:C9, C9:C10, C10:C12, C12:C13

N3=C4 E: C2 and C5 on opposite sides
C5=C6 E: C4 and C7 on opposite sides

| atom | x (Å) | y (Å) | z (Å) |
| --- | --- | --- | --- |
| O1 | -3.70 | 3.54 | -1.97 |
| C2 | -2.68 | 4.01 | -1.54 |
| N3 | -1.49 | 3.29 | -1.32 |
| C4 | -1.63 | 2.14 | -0.76 |
| C5 | -0.50 | 1.27 | -0.53 |
| C6 | -0.66 | 0.09 | 0.08 |
| C7 | 0.38 | -0.90 | 0.37 |
| C8 | 1.71 | -0.74 | -0.05 |
| C9 | 2.67 | -1.69 | 0.26 |
| C10 | 2.30 | -2.81 | 1.00 |
| Cl11 | 3.50 | -4.00 | 1.39 |
| C12 | 1.00 | -3.00 | 1.43 |
| C13 | 0.04 | -2.04 | 1.11 |
| H14 | -2.57 | 5.08 | -1.32 |
| H15 | -2.61 | 1.80 | -0.43 |
| H16 | 0.46 | 1.62 | -0.88 |
| H17 | -1.66 | -0.18 | 0.41 |
| H18 | 2.00 | 0.12 | -0.62 |
| H19 | 3.69 | -1.57 | -0.07 |
| H20 | 0.73 | -3.87 | 2.00 |
| H21 | -0.98 | -2.17 | 1.44 |

C(=Cc1ccncc1)=Cc1cccs1:

Bonds of each atom but hydrogen, with their lengths:
C1: C2 1.31, C9 1.31
C2: C1 1.31, C3 1.47, H15 1.09
C3: C2 1.47, C4 1.39, C8 1.39
C4: C3 1.39, C5 1.40, H16 1.08
C5: C4 1.40, N6 1.33, H17 1.08
N6: C5 1.33, C7 1.33
C7: N6 1.33, C8 1.39, H18 1.08
C8: C3 1.39, C7 1.39, H19 1.09
C9: C1 1.31, C10 1.45, H20 1.09
C10: C9 1.45, C11 1.37, S14 1.72
C11: C10 1.37, C12 1.42, H21 1.08
C12: C11 1.42, C13 1.37, H22 1.07
C13: C12 1.37, S14 1.72, H23 1.07
S14: C10 1.72, C13 1.72

Double bonds: C1=C2, C1=C9
Aromatic bonds: C3:C4, C3:C8, C4:C5, C5:N6, N6:C7, C7:C8, C10:C11, C10:S14, C11:C12, C12:C13, C13:S14

| atom | x (Å) | y (Å) | z (Å) |
| --- | --- | --- | --- |
| C1 | -0.33 | -0.88 | -0.88 |
| C2 | -0.76 | -1.55 | 0.16 |
| C3 | -0.09 | -1.58 | 1.47 |
| C4 | -0.55 | -2.43 | 2.47 |
| C5 | 0.11 | -2.45 | 3.70 |
| N6 | 1.17 | -1.70 | 3.98 |
| C7 | 1.60 | -0.88 | 3.02 |
| C8 | 1.02 | -0.79 | 1.76 |
| C9 | 0.11 | -0.20 | -1.91 |
| C10 | -0.23 | 1.18 | -2.21 |
| C11 | 0.16 | 1.90 | -3.31 |
| C12 | -0.33 | 3.23 | -3.31 |
| C13 | -1.08 | 3.50 | -2.20 |
| S14 | -1.20 | 2.14 | -1.16 |
| H15 | -1.68 | -2.12 | 0.08 |
| H16 | -1.40 | -3.07 | 2.30 |
| H17 | -0.23 | -3.11 | 4.49 |
| H18 | 2.46 | -0.27 | 3.26 |
| H19 | 1.42 | -0.10 | 1.02 |
| H20 | 0.77 | -0.69 | -2.62 |
| H21 | 0.78 | 1.48 | -4.09 |
| H22 | -0.14 | 3.95 | -4.08 |
| H23 | -1.57 | 4.42 | -1.94 |

C=C[C@](N)(O)Cc1ccncc1:

Bonds of each atom but hydrogen, with their lengths:
C1: C2 1.33, H13 1.08, H14 1.08
C2: C1 1.33, C3 1.50, H15 1.08
C3: C2 1.50, N4 1.44, O5 1.42, C6 1.54
N4: C3 1.44, H16 1.01, H17 1.02
O5: C3 1.42, H18 0.96
C6: C3 1.54, C7 1.50, H19 1.09, H20 1.09
C7: C6 1.50, C8 1.39, C12 1.39
C8: C7 1.39, C9 1.39, H21 1.09
C9: C8 1.39, N10 1.34, H22 1.08
N10: C9 1.34, C11 1.33
C11: N10 1.33, C12 1.39, H23 1.08
C12: C7 1.39, C11 1.39, H24 1.08

Double bond: C1=C2
Aromatic bonds: C7:C8, C7:C12, C8:C9, C9:N10, N10:C11, C11:C12

| atom | x (Å) | y (Å) | z (Å) |
| --- | --- | --- | --- |
| C1 | -2.47 | 1.00 | -0.54 |
| C2 | -1.99 | 0.10 | 0.32 |
| C3 | -0.87 | 0.35 | 1.29 |
| N4 | -1.41 | 0.23 | 2.62 |
| O5 | -0.31 | 1.65 | 1.13 |
| C6 | 0.23 | -0.72 | 1.14 |
| C7 | 0.97 | -0.63 | -0.16 |
| C8 | 0.55 | -1.33 | -1.29 |
| C9 | 1.25 | -1.19 | -2.48 |
| N10 | 2.33 | -0.41 | -2.62 |
| C11 | 2.73 | 0.25 | -1.54 |
| C12 | 2.10 | 0.17 | -0.30 |
| H13 | -3.29 | 0.76 | -1.20 |
| H14 | -2.06 | 2.00 | -0.59 |
| H15 | -2.43 | -0.89 | 0.37 |
| H16 | -2.15 | 0.91 | 2.75 |
| H17 | -0.68 | 0.44 | 3.30 |
| H18 | 0.12 | 1.69 | 0.27 |
| H19 | -0.23 | -1.70 | 1.26 |
| H20 | 0.93 | -0.58 | 1.97 |
| H21 | -0.32 | -1.98 | -1.24 |
| H22 | 0.93 | -1.73 | -3.36 |
| H23 | 3.61 | 0.87 | -1.66 |
| H24 | 2.48 | 0.73 | 0.54 |

C=C[C@H](C#CC)OC(=O)CF:

Bonds of each atom but hydrogen, with their lengths:
C1: C2 1.32, H12 1.08, H13 1.08
C2: C1 1.32, C3 1.49, H14 1.09
C3: C2 1.49, C4 1.46, O7 1.45, H15 1.09
C4: C3 1.46, C5 1.20
C5: C4 1.20, C6 1.46
C6: C5 1.46, H16 1.09, H17 1.09, H18 1.09
O7: C3 1.45, C8 1.35
C8: O7 1.35, O9 1.19, C10 1.51
O9: C8 1.19
C10: C8 1.51, F11 1.37, H19 1.09, H20 1.09
F11: C10 1.37

Double bonds: C1=C2, C8=O9
Triple bond: C4#C5

C3 [C@H]: H15, C4, O7 anticlockwise seen from C2

| atom | x (Å) | y (Å) | z (Å) |
| --- | --- | --- | --- |
| C1 | -0.82 | -1.96 | 2.04 |
| C2 | -0.84 | -0.64 | 1.93 |
| C3 | -0.72 | 0.12 | 0.65 |
| C4 | -0.47 | -0.71 | -0.53 |
| C5 | -0.27 | -1.39 | -1.50 |
| C6 | -0.04 | -2.21 | -2.69 |
| O7 | 0.38 | 1.05 | 0.83 |
| C8 | 0.31 | 2.18 | 0.10 |
| O9 | -0.59 | 2.49 | -0.62 |
| C10 | 1.58 | 2.97 | 0.33 |
| F11 | 1.50 | 4.18 | -0.30 |
| H12 | -0.70 | -2.59 | 1.17 |
| H13 | -0.94 | -2.44 | 3.00 |
| H14 | -0.96 | -0.01 | 2.81 |
| H15 | -1.62 | 0.71 | 0.48 |
| H16 | -0.65 | -1.86 | -3.52 |
| H17 | 1.01 | -2.16 | -2.99 |
| H18 | -0.29 | -3.25 | -2.49 |
| H19 | 1.72 | 3.12 | 1.40 |
| H20 | 2.42 | 2.41 | -0.07 |